Bond lengths and angles (calculated, isolated molecules, atoms numbered as in the SMILES, hydrogens last)

C#C[C@@H]1c2cc(P(C)C)c(Oc3csnn3)cc2CC[C@@H]1NO

bond,length (Å)
C1#C2,1.206
C2-C3,1.469
C3-C4,1.521
C4:C5,1.397
C5:C6,1.392
C6-P7,1.832
P7-C8,1.838
P7-C9,1.834
C6:C10,1.398
C10-O11,1.393
O11-C12,1.351
C12:C13,1.371
C13:S14,1.686
S14:N15,1.675
N15:N16,1.289
C10:C17,1.379
C17:C18,1.398
C18-C19,1.509
C19-C20,1.522
C20-C21,1.521
C21-N22,1.458
N22-O23,1.439
C21-C3,1.533
C18:C4,1.394
N16:C12,1.359

angle,value (degrees)
C1-C2-C3,179.3
C2-C3-C4,110.1
C2-C3-C21,111.3
C4-C3-C21,111.1
C3-C4-C5,118.3
C3-C4-C18,121.6
C5-C4-C18,120.1
C4-C5-C6,122.4
C5-C6-P7,124.7
C5-C6-C10,116.2
P7-C6-C10,119.0
C6-P7-C8,99.7
C6-P7-C9,100.7
C8-P7-C9,99.1

C#C[C@@H]1c2cc(P(C)C)c(Oc3csnn3)cc2CC[C@H]1NO

bond,length (Å)
C1#C2,1.206
C2-C3,1.464
C3-C4,1.522
C4:C5,1.397
C5:C6,1.393
C6-P7,1.831
P7-C8,1.835
P7-C9,1.841
C6:C10,1.395
C10-O11,1.392
O11-C12,1.348
C12:C13,1.371
C13:S14,1.684
S14:N15,1.679
N15:N16,1.289
C10:C17,1.380
C17:C18,1.395
C18-C19,1.508
C19-C20,1.521
C20-C21,1.516
C21-N22,1.458
N22-O23,1.442
C21-C3,1.539
C18:C4,1.395
N16:C12,1.362

angle,value (degrees)
C1-C2-C3,177.5
C2-C3-C4,112.3
C2-C3-C21,110.0
C4-C3-C21,112.2
C3-C4-C5,119.3
C3-C4-C18,121.2
C5-C4-C18,119.5
C4-C5-C6,122.5
C5-C6-P7,124.4
C5-C6-C10,116.4
P7-C6-C10,119.1
C6-P7-C8,100.6
C6-P7-C9,99.6
C8-P7-C9,98.6